**Conformers, computed (isolated molecules, atoms numbered as in the SMILES, hydrogens last, machine-learned potential, ±0.4 kJ/mol)**

C/N=C(\CSC)C(F)F:

{"conformer": "1", "shape": "N2-C3-C4-S5 65°; C3-C4-S5-C6 66°; N2-C3-C7-F8 120°", "delta_e_kj_per_mol": 0.0}
{"conformer": "2", "shape": "N2-C3-C4-S5 75°; C3-C4-S5-C6 176°; N2-C3-C7-F8 118°", "delta_e_kj_per_mol": 4.4}
{"conformer": "3", "shape": "N2-C3-C4-S5 115°; C3-C4-S5-C6 -57°; N2-C3-C7-F8 145°", "delta_e_kj_per_mol": 8.0}
{"conformer": "4", "shape": "N2-C3-C4-S5 -112°; C3-C4-S5-C6 65°; N2-C3-C7-F8 -141°", "delta_e_kj_per_mol": 12.2}

FC(F)(F)c1oncc1CNc1ccccn1:

{"conformer": "1", "shape": "F1-C2-C5-O6 69°; C8-C9-C10-N11 98°; C9-C10-N11-C12 -67°; C10-N11-C12-C13 167°", "delta_e_kj_per_mol": 0.0}
{"conformer": "2", "shape": "F1-C2-C5-O6 172°; C8-C9-C10-N11 -101°; C9-C10-N11-C12 67°; C10-N11-C12-C13 -166°", "delta_e_kj_per_mol": 0.0}
{"conformer": "3", "shape": "F1-C2-C5-O6 55°; C8-C9-C10-N11 23°; C9-C10-N11-C12 -90°; C10-N11-C12-C13 -166°", "delta_e_kj_per_mol": 5.8}
{"conformer": "4", "shape": "F1-C2-C5-O6 59°; C8-C9-C10-N11 -7°; C9-C10-N11-C12 85°; C10-N11-C12-C13 165°", "delta_e_kj_per_mol": 6.0}